# Calculated enthalpies of isomers of C9H12N2O (gas phase, 298.15 K, ±0.5 kcal/mol)

| isomer | ΔH relative to the lowest isomer listed (kcal/mol) |
| --- | --- |
| C=CCc1cc(CC(C)=O)n[nH]1 | 35.7 |
| N=C(CN)OCc1ccccc1 | 21.8 |
| N/C(CCc1ccccc1)=N\O | 37.2 |
| CC(C)c1ccncc1C(N)=O | 0.0 |
| C=Cc1ccc(COCC)nn1 | 59.8 |